Bond dissociation enthalpy by substituent (computed, isolated molecules, 298.15 K, ±1.8 kJ/mol)

substituent: molecule | product | bond dissociation enthalpy (kJ/mol)
formyl: O=Cc1cccc2ccc(-c3ccccc3)cc12 | O=Cc1cc[c]c2ccc(-c3ccccc3)cc12 + [H] | 473
aminomethyl: NCc1cccc2ccc(-c3ccccc3)cc12 | NCc1cc[c]c2ccc(-c3ccccc3)cc12 + [H] | 473
vinyl: C=Cc1cccc2ccc(-c3ccccc3)cc12 | C=Cc1cc[c]c2ccc(-c3ccccc3)cc12 + [H] | 474
mercapto: Sc1cccc2ccc(-c3ccccc3)cc12 | Sc1cc[c]c2ccc(-c3ccccc3)cc12 + [H] | 474
cyano: N#Cc1cccc2ccc(-c3ccccc3)cc12 | N#Cc1cc[c]c2ccc(-c3ccccc3)cc12 + [H] | 474
bromo: Brc1cccc2ccc(-c3ccccc3)cc12 | Brc1cc[c]c2ccc(-c3ccccc3)cc12 + [H] | 475
amino: Nc1cccc2ccc(-c3ccccc3)cc12 | Nc1cc[c]c2ccc(-c3ccccc3)cc12 + [H] | 477
hydroxy: Oc1cccc2ccc(-c3ccccc3)cc12 | Oc1cc[c]c2ccc(-c3ccccc3)cc12 + [H] | 477

methylthio: CSC(C)CO | C[CH]SC + [CH2]O | 339
carbamoyl: CC(CO)C(N)=O | C[CH]C(N)=O + [CH2]O | 343
isopropyl: CC(C)C(C)CO | C[CH]C(C)C + [CH2]O | 351
cyclopropyl: CC(CO)C1CC1 | C[CH]C1CC1 + [CH2]O | 353
methyl: CC(C)CO | C[CH]C + [CH2]O | 356
benzyl: CC(CO)Cc1ccccc1 | C[CH]Cc1ccccc1 + [CH2]O | 361
hydroxymethyl: CC(CO)CO | C[CH]CO + [CH2]O | 364
bromo: CC(Br)CO | C[CH]Br + [CH2]O | 366

vinyl: C=CCCCCl | [CH2]C=C + [CH2]CCl | 314
2-furyl: ClCCCc1ccco1 | [CH2]CCl + [CH2]c1ccco1 | 315
isopropenyl: C=C(C)CCCCl | [CH2]C(=C)C + [CH2]CCl | 320
phenyl: ClCCCc1ccccc1 | [CH2]CCl + [CH2]c1ccccc1 | 327
propynyl: CC#CCCCCl | [CH2]C#CC + [CH2]CCl | 329
acetyl: CC(=O)CCCCl | [CH2]C(C)=O + [CH2]CCl | 355
chloro: ClCCCCl | [CH2]Cl + [CH2]CCl | 371
nitro: O=[N+]([O-])CCCCl | [CH2][N+](=O)[O-] + [CH2]CCl | 378